# Bonds broken and formed, computed (gas phase, 298.15 K, bond dissociation enthalpies in kcal/mol, ±0.6 kcal/mol)

COc1ccc(-c2cccs2)s1 + hydrogen chloride, Cl → COc1sc(-c2cccs2)cc1Cl + hydrogen, [H][H]
Broken: C-H in COc1ccc(-c2cccs2)s1 116.4, Cl-H in hydrogen chloride, Cl 103.0
Formed: C-Cl in COc1sc(-c2cccs2)cc1Cl 97.2, H-H in hydrogen, [H][H] 104.1
ΔH = 219.4 - 201.3 = 18.1 kcal/mol